Vibrations (computed, isolated molecules, harmonic)

**CC(=O)CC(C)(C)[C@@H]1CCC[C@@H](C[C@H]2CCCN[C@H]2NO)C1, C18H34N2O2**

Harmonic vibrations (cm^-1): 24, 44, 53, 66, 81, 84, 99, 134, 140, 156, 164, 177, 193, 202, 225, 246, 251, 260, 278, 283, 298, 312, 322, 354, 381, 388, 402, 406, 419, 440, 446, 457, 493, 497, 512, 534, 544, 585, 611, 628, 649, 768, 794, 803, 811, 819, 846, 853, 876, 882, 892, 906, 918, 923, 939, 941, 956, 965, 973, 996, 1006, 1009, 1026, 1040, 1049, 1061, 1070, 1075, 1080, 1084, 1107, 1117, 1128, 1139, 1162, 1171, 1176, 1192, 1193, 1208, 1213, 1231, 1242, 1247, 1276, 1281, 1293, 1301, 1304, 1310, 1317, 1329, 1338, 1340, 1345, 1354, 1368, 1372, 1378, 1383, 1386, 1387, 1392, 1394, 1397, 1403, 1416, 1420, 1428, 1432, 1465, 1475, 1477, 1487, 1488, 1490, 1494, 1495, 1496, 1501, 1502, 1508, 1509, 1514, 1514, 1519, 1528, 1757, 2955, 2997, 3011, 3014, 3017, 3023, 3023, 3024, 3028, 3031, 3036, 3037, 3042, 3042, 3045, 3056, 3061, 3062, 3070, 3076, 3081, 3093, 3097, 3100, 3104, 3110, 3111, 3113, 3115, 3124, 3162, 3469, 3523, 3817
Zero-point energy: 321.6 kcal/mol
Entropy at 298.15 K (vibrations below 60 cm^-1 counted as 60): 653.4 J/(mol K)
Rotational constants (GHz): 0.404, 0.200, 0.175

**CC(=O)CC(C)(C)[C@@H]1CCC[C@H](C[C@@H]2CCCN[C@H]2NO)C1, C18H34N2O2**

Harmonic vibrations (cm^-1): 21, 22, 38, 44, 67, 79, 89, 124, 127, 135, 151, 162, 169, 203, 216, 222, 268, 270, 274, 288, 302, 307, 312, 328, 332, 338, 381, 400, 415, 438, 452, 456, 471, 472, 483, 487, 528, 559, 592, 632, 674, 777, 791, 815, 820, 827, 852, 857, 865, 876, 884, 889, 918, 921, 933, 946, 952, 959, 973, 990, 990, 1002, 1022, 1027, 1041, 1056, 1072, 1085, 1098, 1103, 1121, 1128, 1134, 1138, 1145, 1154, 1180, 1184, 1192, 1202, 1215, 1235, 1238, 1260, 1272, 1288, 1290, 1302, 1304, 1314, 1318, 1330, 1343, 1348, 1351, 1362, 1374, 1375, 1381, 1385, 1387, 1389, 1391, 1396, 1399, 1400, 1401, 1406, 1414, 1421, 1455, 1473, 1479, 1481, 1484, 1486, 1489, 1490, 1493, 1494, 1495, 1502, 1503, 1508, 1512, 1514, 1520, 1772, 2997, 2999, 3001, 3002, 3004, 3007, 3008, 3012, 3017, 3019, 3022, 3028, 3032, 3035, 3036, 3040, 3055, 3058, 3064, 3068, 3073, 3073, 3077, 3081, 3089, 3097, 3102, 3111, 3116, 3136, 3162, 3476, 3499, 3839
Zero-point energy: 320.4 kcal/mol
Entropy at 298.15 K (vibrations below 60 cm^-1 counted as 60): 669.7 J/(mol K)
Rotational constants (GHz): 0.501, 0.126, 0.121

**C[S@@](=O)/C=N/OC(=O)Cc1ccc(F)cc1, C10H10FNO3S**

Harmonic vibrations (cm^-1): 12, 18, 22, 52, 80, 90, 93, 144, 206, 217, 232, 262, 299, 327, 362, 400, 420, 423, 444, 464, 487, 523, 632, 646, 686, 707, 738, 786, 812, 832, 851, 878, 911, 924, 952, 958, 969, 973, 979, 990, 1036, 1105, 1119, 1127, 1178, 1224, 1253, 1268, 1281, 1317, 1324, 1336, 1347, 1449, 1451, 1466, 1482, 1553, 1638, 1645, 1659, 1845, 3057, 3082, 3139, 3142, 3169, 3172, 3186, 3187, 3217, 3218
Zero-point energy: 117.9 kcal/mol
Entropy at 298.15 K (vibrations below 60 cm^-1 counted as 60): 539.5 J/(mol K)
Rotational constants (GHz): 0.928, 0.175, 0.162

**C[S@@](=O)/C=N\OC(=O)Cc1ccc(F)cc1, C10H10FNO3S**

Harmonic vibrations (cm^-1): 20, 30, 43, 50, 83, 90, 139, 167, 217, 222, 239, 280, 300, 339, 360, 379, 420, 424, 482, 510, 528, 548, 606, 645, 679, 681, 736, 763, 802, 835, 851, 865, 871, 923, 951, 955, 961, 979, 980, 983, 1036, 1110, 1117, 1150, 1179, 1223, 1228, 1259, 1269, 1320, 1327, 1330, 1341, 1450, 1453, 1467, 1473, 1554, 1641, 1644, 1659, 1853, 3048, 3067, 3134, 3158, 3164, 3176, 3180, 3187, 3215, 3215
Zero-point energy: 118.0 kcal/mol
Entropy at 298.15 K (vibrations below 60 cm^-1 counted as 60): 529.4 J/(mol K)
Rotational constants (GHz): 0.573, 0.393, 0.262

**FC(F)(F)[C@@]1(Cl)CCN[C@@H](Br)O1, C5H6BrClF3NO**

Harmonic vibrations (cm^-1): 63, 83, 112, 134, 192, 222, 263, 294, 312, 337, 342, 393, 452, 501, 549, 576, 606, 642, 722, 789, 825, 874, 912, 952, 994, 1021, 1068, 1126, 1155, 1196, 1222, 1244, 1255, 1280, 1314, 1344, 1376, 1391, 1399, 1479, 1498, 1502, 3062, 3069, 3112, 3127, 3134, 3516
Zero-point energy: 75.8 kcal/mol
Entropy at 298.15 K (vibrations below 60 cm^-1 counted as 60): 444.8 J/(mol K)
Rotational constants (GHz): 0.999, 0.365, 0.335

**N[C@@H](CCl)C(=O)NCCl, C4H8Cl2N2O**

Harmonic vibrations (cm^-1): 38, 50, 78, 100, 206, 219, 271, 318, 338, 426, 517, 533, 570, 670, 701, 719, 794, 838, 890, 926, 1010, 1052, 1116, 1139, 1188, 1236, 1246, 1282, 1304, 1337, 1346, 1412, 1472, 1483, 1551, 1663, 1765, 3048, 3101, 3124, 3176, 3200, 3497, 3592, 3595
Zero-point energy: 83.1 kcal/mol
Entropy at 298.15 K (vibrations below 60 cm^-1 counted as 60): 423.2 J/(mol K)
Rotational constants (GHz): 2.646, 0.500, 0.480